**Heats of reaction (calculated, gas phase, 298.15 K, machine-learned potential, ±0.6 kcal/mol)**

reaction: type; reaction enthalpy (kcal/mol)
NC(N)C(=O)OCS + chlorine, ClCl = NC(N)C(=O)OC(S)Cl + hydrogen chloride, Cl: chlorination of a saturated carbon; -24.5
NC(N)C(=O)OCS + chlorine, ClCl = NC(N)(Cl)C(=O)OCS + hydrogen chloride, Cl: chlorination of a saturated carbon; -33.5
NC(N)C(=O)OCS + methane, C = CC(=O)OCS + NCN: exchange of groups with methane; 3.9
NC(N)C(=O)OCS + water, O = NC(N)C(=O)O + OCS: hydrolysis of the C(=O)-O bond; 2.4
O=C(F)CC1CCC1 + methane, C = CC(=O)F + methylcyclobutane, CC1CCC1: exchange of groups with methane; 2.9
O=C(F)CC1CCC1 + chlorine, ClCl = O=C(F)CC1CCC1Cl + hydrogen chloride, Cl: chlorination of a saturated carbon; -32.1
O=C(F)CC1CCC1 + hydrogen, [H][H] = CCC(C)CC(=O)F: opening of the four-membered ring with hydrogen; -35.0
O=C(F)CC1CCC1 + hydrogen, [H][H] = CCCCCC(=O)F: opening of the four-membered ring with hydrogen; -34.0
CC#CC(O)CC=O + water, O = CC#CC(O)CC(O)O: hydration of the carbonyl group; -8.8
CC#CC(O)CC=O + hydrogen cyanide, C#N = CC#CC(O)CC(O)C#N: addition of hydrogen cyanide to the carbonyl group; -13.6
CC#CC(O)CC=O + methanol, CO = CC#CC(O)CC(O)OC: addition of methanol to the carbonyl group; -13.5
CC#CC(O)CC=O + chlorine, ClCl = CC#CC(O)(Cl)CC=O + hydrogen chloride, Cl: chlorination of a saturated carbon; -30.8
CSCC#CCN + chlorine, ClCl = CSCC#CC(N)Cl + hydrogen chloride, Cl: chlorination of a saturated carbon; -31.8
CSCC#CCN + hydrogen, [H][H] = CSCC=CCN: hydrogenation of the C#C bond to C=C; -41.5
CSCC#CCN + methane, C = aminomethylacetylene, C#CCN + CCSC: exchange of groups with methane; 5.5
CSCC#CCN + hydrogen peroxide, OO = CS(=O)CC#CCN + water, O: oxidation of the sulfur atom with hydrogen peroxide; -53.0
CCc1cnc[nH]1 + chlorine, ClCl = ClCCc1cnc[nH]1 + hydrogen chloride, Cl: chlorination of a saturated carbon; -29.7
CCc1cnc[nH]1 + chlorine, ClCl = CC(Cl)c1cnc[nH]1 + hydrogen chloride, Cl: chlorination of a saturated carbon; -30.3
CCc1cnc[nH]1 + chlorine, ClCl = CCc1cnc(Cl)[nH]1 + hydrogen chloride, Cl: chlorination of the aromatic ring; -27.8
CCc1cnc[nH]1 + nitric acid, O[N+](=O)[O-] = CCc1[nH]cnc1[N+](=O)[O-] + water, O: nitration of the aromatic ring with nitric acid; -29.8
c1cc2c(cn1)SCC2 + hydrogen peroxide, OO = O=S1CCc2ccncc21 + water, O: oxidation of the sulfur atom with hydrogen peroxide; -47.8
c1cc2c(cn1)SCC2 + chlorine, ClCl = Clc1nccc2c1SCC2 + hydrogen chloride, Cl: chlorination of the aromatic ring; -31.2
c1cc2c(cn1)SCC2 + nitric acid, O[N+](=O)[O-] = O=[N+]([O-])c1cncc2c1CCS2 + water, O: nitration of the aromatic ring with nitric acid; -27.8
c1cc2c(cn1)SCC2 + chlorine, ClCl = ClC1Cc2ccncc2S1 + hydrogen chloride, Cl: chlorination of a saturated carbon; -28.8
COCC(C)N + chlorine, ClCl = COCC(N)CCl + hydrogen chloride, Cl: chlorination of a saturated carbon; -28.5
COCC(C)N + methane, C = ethylamine, CCN + CCOC: exchange of groups with methane; 6.7
COCC(C)N + chlorine, ClCl = COCC(C)(N)Cl + hydrogen chloride, Cl: chlorination of a saturated carbon; -35.8
COCC(C)N + methane, C = ethane, CC + COCCN: exchange of groups with methane; 6.1
ON=CCC1CCCC1 + methane, C = C=NO + ethylcyclopentane, CCC1CCCC1: exchange of groups with methane; 7.4
ON=CCC1CCCC1 + chlorine, ClCl = ON=CCC1(Cl)CCCC1 + hydrogen chloride, Cl: chlorination of a saturated carbon; -34.0
ON=CCC1CCCC1 + chlorine, ClCl = ON=CC(Cl)C1CCCC1 + hydrogen chloride, Cl: chlorination of a saturated carbon; -29.8
ON=CCC1CCCC1 + methane, C = methylcyclopentane, CC1CCCC1 + CC=NO: exchange of groups with methane; 2.5
CC(=O)C(=O)CC=O + chlorine, ClCl = CC(=O)C(=O)C(Cl)C=O + hydrogen chloride, Cl: chlorination of a saturated carbon; -24.2
CC(=O)C(=O)CC=O + chlorine, ClCl = O=CCC(=O)C(=O)CCl + hydrogen chloride, Cl: chlorination of a saturated carbon; -23.3
CC(=O)C(=O)CC=O + methanol, CO = COC(O)CC(=O)C(C)=O: addition of methanol to the carbonyl group; -13.9
CC(=O)C(=O)CC=O + methane, C = CC(=O)C=O + propanal, CCC=O: exchange of groups with methane; 8.4
BCCC=C + hydrogen bromide, Br = BCCC(C)Br: addition of hydrogen bromide to the C=C bond; -23.7
BCCC=C + methane, C = BC + 1-butene, C=CCC: exchange of groups with methane; 0.5
BCCC=C + chlorine, ClCl = BCC(Cl)C=C + hydrogen chloride, Cl: chlorination of a saturated carbon; -31.3
BCCC=C + methane, C = BCCC + ethylene, C=C: exchange of groups with methane; 5.0
CCC(=O)CBr + hydroxylamine, NO = CCC(CBr)=NO + water, O: oxime formation; -11.8
CCC(=O)CBr + methane, C = bromoethane, CCBr + propanal, CCC=O: exchange of groups with methane; 6.2
CCC(=O)CBr + methanol, CO = CCC(O)(CBr)OC: addition of methanol to the carbonyl group; -10.9
CCC(=O)CBr + hydrogen, [H][H] = CCC(O)CBr: hydrogenation of the C=O bond; -17.7
O=C(O)Cc1ncon1 + methane, C = CCc1ncon1 + formic acid, O=CO: exchange of groups with methane; 6.4
O=C(O)Cc1ncon1 + methylamine, CN = CNC(=O)Cc1ncon1 + water, O: condensation of the acid with methylamine; -8.8
O=C(O)Cc1ncon1 + chlorine, ClCl = O=C(O)Cc1noc(Cl)n1 + hydrogen chloride, Cl: chlorination of the aromatic ring; -25.2
O=C(O)Cc1ncon1 + chlorine, ClCl = O=C(O)C(Cl)c1ncon1 + hydrogen chloride, Cl: chlorination of a saturated carbon; -21.3